**Calculated isomers (gas phase, 298.15 K, machine-learned potential, ±0.3 kcal/mol)**

C6H9ClO3

{"isomer": "COCC(=O)/C=C/[C@H](O)Cl", "delta_h_relative_to_the_lowest_isomer_listed_kcal_per_mol": 0.4}
{"isomer": "COCC(=O)/C=C\\[C@H](O)Cl", "delta_h_relative_to_the_lowest_isomer_listed_kcal_per_mol": 0.0}

C19H32FNO2

{"isomer": "CO[C@]1(F)CCC[C@H]2[C@@H](C(=O)[C@H]3CCCCCN3)CCCC[C@H]21", "delta_h_relative_to_the_lowest_isomer_listed_kcal_per_mol": 7.7}
{"isomer": "CO[C@]1(F)CCC[C@H]2[C@H](C(=O)[C@H]3CCCCCN3)CCCC[C@H]21", "delta_h_relative_to_the_lowest_isomer_listed_kcal_per_mol": 4.7}
{"isomer": "CO[C@]1(F)CCC[C@@H]2[C@H](C(=O)[C@H]3CCCCCN3)CCCC[C@@H]21", "delta_h_relative_to_the_lowest_isomer_listed_kcal_per_mol": 1.6}
{"isomer": "CO[C@]1(F)CCC[C@H]2[C@H](C(=O)[C@H]3CCCCCN3)CCCC[C@@H]21", "delta_h_relative_to_the_lowest_isomer_listed_kcal_per_mol": 0.0}